**Reaction enthalpies from bond strengths, computed (isolated molecules, 298.15 K, bond dissociation enthalpies in kcal/mol, ±0.5 kcal/mol)**

CC(C)(C)CCCC(N)=O + BrBr (bromine) -> CC(C)(C)CCBr + NC(=O)CBr: ΔH -5.0 kcal/mol
  broken: C-C in CC(C)(C)CCCC(N)=O 85.8, Br-Br in BrBr (bromine) 46.0
  formed: C-Br in CC(C)(C)CCBr 70.6, C-Br in NC(=O)CBr 66.2

CC(C)(C)CCCC=O + C (methane) -> CCCCC(C)(C)C + C=O (formaldehyde): ΔH 11.0 kcal/mol
  broken: C-C in CC(C)(C)CCCC=O 83.9, C-H in C (methane) 104.7
  formed: C-C in CCCCC(C)(C)C 89.5, C-H in C=O (formaldehyde) 88.1

CC(C)(C)CCCCC#N + Cl (hydrogen chloride) -> N#CCCCCl + CC(C)(C)C (neopentane): ΔH 4.8 kcal/mol
  broken: C-C in CC(C)(C)CCCCC#N 89.4, Cl-H in Cl (hydrogen chloride) 103.0
  formed: C-Cl in N#CCCCCl 85.1, C-H in CC(C)(C)C (neopentane) 102.5

CC(C)(C)CCCO[N+](=O)[O-] + ClCl (chlorine) -> Cl (hydrogen chloride) + CC(C)(C)C(Cl)CCO[N+](=O)[O-]: ΔH -31.0 kcal/mol
  broken: H-C in CC(C)(C)CCCO[N+](=O)[O-] 99.6, Cl-Cl in ClCl (chlorine) 57.8
  formed: H-Cl in Cl (hydrogen chloride) 103.0, C-Cl in CC(C)(C)C(Cl)CCO[N+](=O)[O-] 85.4

CC(C)CCCC(=O)N=[N+]=[N-] + Br (hydrogen bromide) -> [N-]=[N+]=NC(=O)CBr + CCC(C)C: ΔH 9.5 kcal/mol
  broken: C-C in CC(C)CCCC(=O)N=[N+]=[N-] 85.1, Br-H in Br (hydrogen bromide) 87.2
  formed: C-Br in [N-]=[N+]=NC(=O)CBr 61.6, C-H in CCC(C)C 101.2

CC(C)CCCC(C)(C)C + N (ammonia) -> CC(C)N + CCCC(C)(C)C: ΔH 7.2 kcal/mol
  broken: C-C in CC(C)CCCC(C)(C)C 87.3, N-H in N (ammonia) 107.2
  formed: C-N in CC(C)N 85.9, C-H in CCCC(C)(C)C 101.4

CC(C)CCCC(C)C + ClCl (chlorine) -> CC(C)CCCC(C)Cl + CCl (chloromethane): ΔH -23.5 kcal/mol
  broken: C-C in CC(C)CCCC(C)C 88.0, Cl-Cl in ClCl (chlorine) 57.8
  formed: C-Cl in CC(C)CCCC(C)Cl 85.7, C-Cl in CCl (chloromethane) 83.6

CC(C)CCCCN + S (hydrogen sulfide) -> CC(C)CS + CCCN: ΔH 3.0 kcal/mol
  broken: C-C in CC(C)CCCCN 88.5, S-H in S (hydrogen sulfide) 90.9
  formed: C-S in CC(C)CS 75.0, C-H in CCCN 101.4